# Calculated reaction energies (isolated molecules, 298.15 K, machine-learned potential, ±0.7 kcal/mol)

reaction: ΔH (kcal/mol), ΔG (kcal/mol)
OCC=Cc1ccc(F)cc1 + Cl → OCC(Cl)Cc1ccc(F)cc1: -15.6, -4.1
OCC=Cc1ccc(F)cc1 + BrBr → OCC(Br)C(Br)c1ccc(F)cc1: -27.6, -15.2
OCC=Cc1ccc(F)cc1 + Cl → OCCC(Cl)c1ccc(F)cc1: -13.1, -2.2
OCC=Cc1ccc(F)cc1 + Br → OCC(Br)Cc1ccc(F)cc1: -17.5, -6.1